**Computed vibrations (gas phase, harmonic)**

C[C@@](c1cnsn1)([C@H]1CC[C@@H]([Si](C)(C)C)[C@H]1C=O)[Si](C)(C)C, C16H30N2OSSi2:

Frequencies (harmonic, cm-1): 16, 31, 39, 41, 42, 60, 68, 83, 97, 116, 143, 154, 156, 157, 160, 167, 176, 178, 179, 185, 194, 202, 203, 224, 228, 236, 238, 260, 266, 285, 301, 310, 339, 342, 348, 412, 445, 503, 529, 533, 576, 626, 634, 664, 681, 683, 689, 698, 699, 701, 704, 723, 740, 766, 769, 773, 791, 800, 819, 844, 848, 859, 861, 864, 866, 868, 872, 887, 896, 935, 956, 984, 990, 1002, 1030, 1056, 1071, 1090, 1103, 1134, 1153, 1187, 1228, 1237, 1245, 1278, 1287, 1288, 1289, 1290, 1292, 1295, 1297, 1298, 1311, 1334, 1350, 1364, 1373, 1381, 1415, 1434, 1455, 1459, 1460, 1461, 1461, 1462, 1469, 1471, 1471, 1474, 1478, 1479, 1500, 1506, 1511, 1521, 1524, 1757, 2943, 2983, 3008, 3023, 3025, 3025, 3026, 3026, 3029, 3031, 3041, 3058, 3085, 3092, 3101, 3103, 3103, 3106, 3106, 3108, 3108, 3109, 3111, 3111, 3114, 3117, 3118, 3135, 3143, 3237
Zero-point energy: 11.783 eV
Entropy at 298.15 K (vibrations below 60 cm^-1 counted as 60): 764.2 J/(mol K)
Rotational constants (GHz): 0.350, 0.156, 0.131

C[C@@](c1cnsn1)([C@H]1CC[C@H]([Si](C)(C)C)[C@@H]1C=O)[Si](C)(C)C, C16H30N2OSSi2:

Frequencies (harmonic, cm-1): 22, 35, 42, 50, 60, 68, 75, 84, 105, 119, 131, 151, 156, 159, 169, 170, 174, 179, 184, 192, 196, 204, 214, 225, 230, 237, 242, 259, 270, 281, 295, 300, 322, 334, 352, 395, 456, 469, 516, 534, 596, 627, 637, 653, 682, 687, 689, 699, 700, 703, 705, 722, 740, 766, 770, 775, 787, 797, 820, 855, 861, 863, 865, 867, 869, 873, 874, 891, 896, 944, 948, 978, 983, 1003, 1021, 1046, 1083, 1097, 1103, 1128, 1158, 1176, 1214, 1233, 1258, 1264, 1287, 1288, 1289, 1290, 1292, 1298, 1298, 1300, 1324, 1333, 1344, 1362, 1368, 1376, 1415, 1426, 1458, 1459, 1460, 1461, 1462, 1465, 1470, 1471, 1474, 1475, 1479, 1483, 1494, 1503, 1505, 1508, 1518, 1764, 2905, 2972, 3023, 3024, 3025, 3025, 3026, 3026, 3028, 3029, 3030, 3046, 3090, 3091, 3101, 3103, 3104, 3104, 3105, 3108, 3108, 3109, 3110, 3111, 3112, 3118, 3119, 3122, 3126, 3229
Zero-point energy: 11.778 eV
Entropy at 298.15 K (vibrations below 60 cm^-1 counted as 60): 761.6 J/(mol K)
Rotational constants (GHz): 0.392, 0.139, 0.121